## Reaction energies (computed, gas phase, 298.15 K, from a machine-learned potential, ±0.8 kcal/mol)

| reaction | type | heat of reaction (kcal/mol) | ΔG (kcal/mol) |
| --- | --- | --- | --- |
| COc1cccc(C(=O)OCSC)c1 + ClCl = COc1ccc(Cl)c(C(=O)OCSC)c1 + Cl | chlorination of the aromatic ring | -23.6 | -23.3 |
| COc1cccc(C(=O)OCSC)c1 + ClCl = COc1cccc(C(=O)OC(Cl)SC)c1 + Cl | chlorination of a saturated carbon | -27.8 | -27.2 |
| COc1cccc(C(=O)OCSC)c1 + O = COc1cccc(C(=O)O)c1 + CSCO | hydrolysis of the C(=O)-O bond | 2.0 | 0.0 |
| COc1cccc(C(=O)OCSC)c1 + C = COc1cccc(C)c1 + CSCOC=O | exchange of groups with methane | 11.3 | 7.7 |
| COc1cccc(C(=O)OCSC)c1 + OO = COc1cccc(C(=O)OCS(C)=O)c1 + O | oxidation of the sulfur atom with hydrogen peroxide | -49.5 | -47.6 |
| COc1cccc(C(=O)OCSC)c1 + ClCl = CSCOC(=O)c1cccc(OCCl)c1 + Cl | chlorination of a saturated carbon | -29.6 | -29.1 |
| COc1cccc(C(=O)OCSC)c1 + O[N+](=O)[O-] = COc1ccc([N+](=O)[O-])c(C(=O)OCSC)c1 + O | nitration of the aromatic ring with nitric acid | -25.0 | -23.6 |
| COc1cccc(C(=O)OCSC)c1 + O[N+](=O)[O-] = COc1cccc(C(=O)OCSC)c1[N+](=O)[O-] + O | nitration of the aromatic ring with nitric acid | -21.3 | -19.9 |
| COC(Cl)CCB(O)O + C = CCB(O)O + COC(C)Cl | exchange of groups with methane | 3.7 | 0.9 |
| COC(Cl)CCB(O)O + ClCl = COC(Cl)CC(Cl)B(O)O + Cl | chlorination of a saturated carbon | -31.4 | -30.5 |
| COC(Cl)CCB(O)O + ClCl = COC(Cl)(Cl)CCB(O)O + Cl | chlorination of a saturated carbon | -29.3 | -28.5 |
| COC(Cl)CCB(O)O = COC=CCB(O)O + Cl | loss of hydrogen chloride | 14.9 | 3.9 |
| COC(Cl)CCB(O)O + C = CB(O)O + CCC(Cl)OC | exchange of groups with methane | 1.2 | -1.9 |
| COC(Cl)CCB(O)O + O = COC(O)CCB(O)O + Cl | exchange of chlorine for hydroxyl | 1.2 | 2.3 |